Interaction energies (computed, gas phase, molecules kept rigid in the shapes that they have in contact, zero with the same shapes far apart, ±0.1 kcal/mol):

COCN=C=S and fluoroform, FC(F)F, S···C:

distance (Å): interaction energy (kcal/mol)
3.60: -3.1
3.80: -3.8
4.00: -4.0
4.20: -3.9
4.40: -3.7
4.70: -3.2
5.00: -2.7
5.50: -2.0
6.00: -1.4
7.00: -0.6
8.00: -0.3
10.00: -0.1

NCCS and methane, C, N···C:

3.16: -0.4
3.36: -1.1
3.56: -1.3
3.76: -1.2
3.96: -1.0
4.26: -0.7
4.56: -0.5
5.06: -0.3
5.56: -0.2
6.56: -0.1
7.56: 0.0
9.56: 0.0

dimethylamine, CNC and nitrogen, N#N, N···N:

2.88: -0.4
3.08: -1.1
3.28: -1.2
3.48: -1.2
3.68: -1.0
3.98: -0.7
4.28: -0.5
4.78: -0.3
5.28: -0.2
6.28: -0.1
7.28: 0.0
9.28: 0.0